Calculated positions (Å), relaxed molecules. Atoms in the order of the SMILES, hydrogens last

CC(C)CC(=O)/C=C\c1ccncc1

Double bonds: C5=O6, C7=C8
Aromatic bonds: C9:C10, C9:C14, C10:C11, C11:N12, N12:C13, C13:C14

Angles: C1–C2–C3 111°, C1–C2–C4 110°, C3–C2–C4 111°, C2–C4–C5 115°, C4–C5–O6 123°, C4–C5–C7 117°, O6–C5–C7 120°, C5–C7–C8 127°, C7–C8–C9 126°, C8–C9–C10 122°, C8–C9–C14 121°, C10–C9–C14 117°, C9–C10–C11 119°, C10–C11–N12 124°, C11–N12–C13 117°, N12–C13–C14 124°, C9–C14–C13 119°

C7=C8 Z: C5 and C9 on the same side

29
CC(C)CC(=O)/C=C\c1ccncc1
C -2.971 1.460 -0.155
C -1.667 1.406 -0.942
C -0.636 2.350 -0.334
C -1.152 -0.026 -0.983
C -0.010 -0.267 -1.944
O 0.303 0.530 -2.804
C 0.661 -1.605 -1.898
C 1.295 -2.152 -0.853
C 1.525 -1.519 0.453
C 1.814 -0.162 0.583
C 2.011 0.370 1.851
N 1.952 -0.345 2.976
C 1.695 -1.649 2.845
C 1.485 -2.276 1.624
H -2.812 1.125 0.872
H -3.734 0.824 -0.604
H -3.359 2.477 -0.116
H -1.858 1.721 -1.969
H -1.023 3.370 -0.305
H 0.286 2.357 -0.912
H -0.404 2.051 0.692
H -0.867 -0.371 0.014
H -1.948 -0.707 -1.311
H 0.632 -2.146 -2.835
H 1.703 -3.150 -0.970
H 1.905 0.471 -0.289
H 2.233 1.423 1.967
H 1.657 -2.221 3.763
H 1.283 -3.338 1.588

C=CC/C=C/OCc1ccc(C)cc1

Double bonds: C1=C2, C4=C5
Aromatic bonds: C8:C9, C8:C14, C9:C10, C10:C11, C11:C13, C13:C14

Angles: C1–C2–C3 125°, C2–C3–C4 114°, C3–C4–C5 122°, C4–C5–O6 128°, C5–O6–C7 116°, O6–C7–C8 113°, C7–C8–C9 121°, C7–C8–C14 121°, C9–C8–C14 119°, C8–C9–C10 120°, C9–C10–C11 121°, C10–C11–C12 121°, C10–C11–C13 118°, C12–C11–C13 121°, C11–C13–C14 121°, C8–C14–C13 121°

C4=C5 E: C3 and O6 on opposite sides

30
C=CC/C=C/OCc1ccc(C)cc1
C 0.935 2.040 1.255
C -0.041 2.724 1.849
C -1.515 2.467 1.676
C -1.823 1.227 0.898
C -2.437 1.270 -0.284
O -2.747 0.231 -1.107
C -2.319 -1.053 -0.683
C -0.822 -1.228 -0.737
C -0.072 -0.628 -1.745
C 1.306 -0.796 -1.790
C 1.971 -1.572 -0.840
C 3.458 -1.772 -0.909
C 1.213 -2.172 0.164
C -0.166 -1.999 0.217
H 1.971 2.290 1.433
H 0.728 1.222 0.576
H 0.218 3.538 2.518
H -1.969 2.408 2.669
H -1.975 3.334 1.192
H -1.471 0.291 1.310
H -2.764 2.204 -0.722
H -2.687 -1.257 0.326
H -2.808 -1.743 -1.369
H -0.569 -0.009 -2.479
H 1.876 -0.310 -2.572
H 3.881 -1.908 0.086
H 3.703 -2.657 -1.497
H 3.947 -0.918 -1.374
H 1.708 -2.767 0.921
H -0.732 -2.456 1.019